# Isomers (computed, isolated molecules, 298.15 K)

## C2H4N4O (±1.4 kJ/mol)

isomer	ΔH relative to the lowest isomer listed (kJ/mol)
Nc1n[nH]c(O)n1	0.0
Nc1nnc(N)o1	50.6
N#CNC(=O)NN	80.2
[N-]=[N+]=NCC(N)=O	129.5
OCn1ncnn1	152.5
[N-]=[N+]=NC(=O)CN	153.2
COc1nn[nH]n1	176.5
CNc1nnno1	204.5
ONc1cn[nH]n1	257.0
NCc1nnon1	264.1
ONc1c[nH]nn1	271.2
NNc1conn1	296.7

## C10H20ClN (±2 kJ/mol)

isomer	ΔH relative to the lowest isomer listed (kJ/mol)
CC(C)[C@H]1CC[C@H](CN)[C@H](Cl)C1	0.0
CC(C)(C)[C@]1(Cl)CCCCCN1	20.7
CN[C@H]1CC[C@@](Cl)(C(C)(C)C)C1	37.6

## C4H8ClNOS (±0.8 kJ/mol)

isomer	ΔH relative to the lowest isomer listed (kJ/mol)
C[S@](=O)[C@@H]1C[N@@]1CCl	0.0
C[S@](=O)[C@H]1C[N@]1CCl	1.7
C[S@](=O)[C@@H]1C[N@]1CCl	17.5
C[S@](=O)[C@H]1C[N@@]1CCl	17.6

## C5H9NO5S (±0.9 kJ/mol)

isomer	ΔH relative to the lowest isomer listed (kJ/mol)
COC(=O)N[C@H](C(=O)O)[S@@](C)=O	0.0
COC(=O)N[C@H](C(=O)O)[S@](C)=O	4.0

## C8H8F3N7O3S (±1.3 kJ/mol)

isomer	ΔH relative to the lowest isomer listed (kJ/mol)
N#C[C@H](NC(=O)NN)c1nnsc1C(=O)[C@@H](N)OC(F)(F)F	0.0
N#C[C@H](NC(=O)NN)c1nnsc1C(=O)[C@H](N)OC(F)(F)F	11.3

## C13H16O (±1 kJ/mol)

isomer	ΔH relative to the lowest isomer listed (kJ/mol)
CC(C)C/C=C/c1cccc(C=O)c1	0.0
CC(C)C/C=C\c1cccc(C=O)c1	7.8

## C12H24N2OSi (±1.1 kJ/mol)

isomer	ΔH relative to the lowest isomer listed (kJ/mol)
C[Si](C)(C)C(=O)[C@]12CNC[C@H]1CCCCN2	0.0
C[Si](C)(C)C(=O)[C@]12CNC[C@@H]1CCCCN2	12.5

## C10H12ClN (±0.9 kJ/mol)

isomer	ΔH relative to the lowest isomer listed (kJ/mol)
CC[N@]1C[C@H]1c1ccc(Cl)cc1	0.0
CC[N@]1C[C@@H]1c1ccc(Cl)cc1	15.0